Computed conformers (gas phase, atoms numbered as in the SMILES, hydrogens last, ±0.4 kJ/mol):

COC(C)(C)CNC(C)=O:

{"conformer": "1", "shape": "C1-O2-C3-C4 -67°; O2-C3-C6-N7 -59°; C3-C6-N7-C8 -104°; C6-N7-C8-C9 173°", "energy_above_the_lowest_kj_per_mol": 0.00}
{"conformer": "2", "shape": "C1-O2-C3-C4 -65°; O2-C3-C6-N7 -59°; C3-C6-N7-C8 -105°; C6-N7-C8-C9 175°", "energy_above_the_lowest_kj_per_mol": 1.12}
{"conformer": "3", "shape": "C1-O2-C3-C4 -169°; O2-C3-C6-N7 54°; C3-C6-N7-C8 110°; C6-N7-C8-C9 -170°", "energy_above_the_lowest_kj_per_mol": 3.31}
{"conformer": "4", "shape": "C1-O2-C3-C4 56°; O2-C3-C6-N7 -49°; C3-C6-N7-C8 -149°; C6-N7-C8-C9 179°", "energy_above_the_lowest_kj_per_mol": 3.34}
{"conformer": "5", "shape": "C1-O2-C3-C4 72°; O2-C3-C6-N7 -175°; C3-C6-N7-C8 -101°; C6-N7-C8-C9 -178°", "energy_above_the_lowest_kj_per_mol": 8.99}

CS(=O)(=O)[C@@](CN)(COCCO)n1nc(N)nc1Cl:

{"conformer": "1", "shape": "C1-S2-C5-C6 87°; S2-C5-C6-N7 -179°; C5-C6-N7-H25 -153°; S2-C5-C8-O9 -60°; C5-C8-O9-C10 163°; hydrogen bond O12-H···O3 1.92 Å", "energy_above_the_lowest_kj_per_mol": 0.00}
{"conformer": "2", "shape": "C1-S2-C5-C6 -60°; S2-C5-C6-N7 -177°; C5-C6-N7-H25 -172°; S2-C5-C8-O9 -79°; C5-C8-O9-C10 -157°; hydrogen bond O12-H···N7 1.92 Å", "energy_above_the_lowest_kj_per_mol": 0.63}
{"conformer": "3", "shape": "C1-S2-C5-C6 93°; S2-C5-C6-N7 180°; C5-C6-N7-H25 -154°; S2-C5-C8-O9 -58°; C5-C8-O9-C10 167°; hydrogen bond O12-H···O4 2.04 Å", "energy_above_the_lowest_kj_per_mol": 4.16}
{"conformer": "4", "shape": "C1-S2-C5-C6 -57°; S2-C5-C6-N7 84°; C5-C6-N7-H25 -165°; S2-C5-C8-O9 -176°; C5-C8-O9-C10 -164°; hydrogen bond O12-H···N14 1.90 Å", "energy_above_the_lowest_kj_per_mol": 5.31}
{"conformer": "5", "shape": "C1-S2-C5-C6 68°; S2-C5-C6-N7 -171°; C5-C6-N7-H25 -46°; S2-C5-C8-O9 176°; C5-C8-O9-C10 -169°; hydrogen bond N7-H···O9 2.18 Å", "energy_above_the_lowest_kj_per_mol": 10.56}

CC(=O)NCNC(=O)Cc1ccc(C#N)cc1:

{"conformer": "1", "shape": "C1-C2-N4-C5 -168°; C2-N4-C5-N6 60°; N4-C5-N6-C7 66°; C5-N6-C7-O8 19°; N6-C7-C9-C10 89°", "energy_above_the_lowest_kj_per_mol": 0.00}
{"conformer": "2", "shape": "C1-C2-N4-C5 169°; C2-N4-C5-N6 -60°; N4-C5-N6-C7 -67°; C5-N6-C7-O8 -19°; N6-C7-C9-C10 -92°", "energy_above_the_lowest_kj_per_mol": 0.09}
{"conformer": "3", "shape": "C1-C2-N4-C5 -175°; C2-N4-C5-N6 65°; N4-C5-N6-C7 68°; C5-N6-C7-O8 10°; N6-C7-C9-C10 1°", "energy_above_the_lowest_kj_per_mol": 4.25}
{"conformer": "4", "shape": "C1-C2-N4-C5 172°; C2-N4-C5-N6 -65°; N4-C5-N6-C7 -83°; C5-N6-C7-O8 164°; N6-C7-C9-C10 77°", "energy_above_the_lowest_kj_per_mol": 16.78}